Bond lengths and angles, computed (gas phase, atoms numbered as in the SMILES, hydrogens last)

**CB(C)CCc1ccccc1**

| bond | length (Å) |
| --- | --- |
| C1-B2 | 1.565 |
| B2-C3 | 1.570 |
| B2-C4 | 1.580 |
| C4-C5 | 1.544 |
| C5-C6 | 1.506 |
| C6:C7 | 1.395 |
| C7:C8 | 1.392 |
| C8:C9 | 1.389 |
| C9:C10 | 1.392 |
| C10:C11 | 1.389 |
| C11:C6 | 1.396 |

| angle | value (degrees) |
| --- | --- |
| C1-B2-C3 | 120.0 |
| C1-B2-C4 | 119.9 |
| C3-B2-C4 | 120.1 |
| B2-C4-C5 | 111.2 |
| C4-C5-C6 | 111.1 |
| C5-C6-C7 | 121.0 |
| C5-C6-C11 | 120.5 |
| C7-C6-C11 | 118.4 |
| C6-C7-C8 | 120.9 |
| C7-C8-C9 | 120.1 |
| C8-C9-C10 | 119.5 |
| C9-C10-C11 | 120.1 |
| C10-C11-C6 | 120.9 |

**CB(C)COc1ccccc1**

| bond | length (Å) |
| --- | --- |
| C1-B2 | 1.566 |
| B2-C3 | 1.559 |
| B2-C4 | 1.571 |
| C4-O5 | 1.421 |
| O5-C6 | 1.360 |
| C6:C7 | 1.397 |
| C7:C8 | 1.384 |
| C8:C9 | 1.395 |
| C9:C10 | 1.386 |
| C10:C11 | 1.396 |
| C11:C6 | 1.392 |

| angle | value (degrees) |
| --- | --- |
| C1-B2-C3 | 122.5 |
| C1-B2-C4 | 117.4 |
| C3-B2-C4 | 120.0 |
| B2-C4-O5 | 112.4 |
| C4-O5-C6 | 118.0 |
| O5-C6-C7 | 115.4 |
| O5-C6-C11 | 124.6 |
| C7-C6-C11 | 119.9 |
| C6-C7-C8 | 120.1 |
| C7-C8-C9 | 120.5 |
| C8-C9-C10 | 119.2 |
| C9-C10-C11 | 121.0 |
| C10-C11-C6 | 119.3 |

**CB(C)Cc1ccco1**

| bond | length (Å) |
| --- | --- |
| C1-B2 | 1.568 |
| B2-C3 | 1.563 |
| B2-C4 | 1.583 |
| C4-C5 | 1.481 |
| C5:C6 | 1.358 |
| C6:C7 | 1.434 |
| C7:C8 | 1.353 |
| C8:O9 | 1.363 |
| O9:C5 | 1.365 |

| angle | value (degrees) |
| --- | --- |
| C1-B2-C3 | 120.7 |
| C1-B2-C4 | 118.6 |
| C3-B2-C4 | 120.7 |
| B2-C4-C5 | 117.2 |
| C4-C5-C6 | 134.2 |
| C4-C5-O9 | 116.1 |
| C6-C5-O9 | 109.7 |
| C5-C6-C7 | 106.6 |
| C6-C7-C8 | 106.0 |
| C7-C8-O9 | 110.5 |
| C8-O9-C5 | 107.2 |